## Bond strengths, calculated (gas phase, 298.15 K, some bonds left out, from a machine-learned potential, ±0.6 kcal/mol)

### N#CCNS(=O)(=O)c1ccccc1

| bond | radicals formed | bond dissociation enthalpy (kcal/mol) |
| --- | --- | --- |
| C-C | [C]#N + [CH2]NS(=O)(=O)c1ccccc1 | 111.8 |
| C-N | [CH2]C#N + [NH]S(=O)(=O)c1ccccc1 | 78.5 |
| N-S | N#CC[NH] + O=[S](=O)c1ccccc1 | 73.9 |
| C-S | N#CCN[S](=O)=O + phenyl radical ([c]1ccccc1) | 86.7 |
| C-H | N#C[CH]NS(=O)(=O)c1ccccc1 + hydrogen atom ([H]) | 86.8 |
| N-H | N#CC[N]S(=O)(=O)c1ccccc1 + hydrogen atom ([H]) | 102.9 |
| C-H | N#CCNS(=O)(=O)c1[c]cccc1 + hydrogen atom ([H]) | 114.2 |
| C-H | N#CCNS(=O)(=O)c1c[c]ccc1 + hydrogen atom ([H]) | 113.4 |
| C-H | N#CCNS(=O)(=O)c1cc[c]cc1 + hydrogen atom ([H]) | 113.3 |

### N#Cc1cccc(S(=O)(=O)NCC(=O)O)c1

| bond | radicals formed | bond dissociation enthalpy (kcal/mol) |
| --- | --- | --- |
| C-C | [C]#N + O=C(O)CNS(=O)(=O)c1c[c]ccc1 | 132.5 |
| C-S | N#Cc1c[c]ccc1 + O=C(O)CN[S](=O)=O | 84.8 |
| N-S | N#Cc1cccc([S](=O)=O)c1 + [NH]CC(=O)O | 75.3 |
| C-N | N#Cc1cccc(S([NH])(=O)=O)c1 + [CH2]C(=O)O | 86.0 |
| C-C | [CH2]NS(=O)(=O)c1cccc(C#N)c1 + O=[C]O | 88.0 |
| C-O | N#Cc1cccc(S(=O)(=O)NC[C]=O)c1 + hydroxyl radical ([OH]) | 110.6 |
| C-H | N#Cc1[c]ccc(S(=O)(=O)NCC(=O)O)c1 + hydrogen atom ([H]) | 114.9 |
| C-H | N#Cc1c[c]cc(S(=O)(=O)NCC(=O)O)c1 + hydrogen atom ([H]) | 114.0 |
| C-H | N#Cc1cc[c]c(S(=O)(=O)NCC(=O)O)c1 + hydrogen atom ([H]) | 115.1 |
| N-H | N#Cc1cccc(S(=O)(=O)[N]CC(=O)O)c1 + hydrogen atom ([H]) | 106.5 |
| C-H | N#Cc1cccc(S(=O)(=O)N[CH]C(=O)O)c1 + hydrogen atom ([H]) | 86.5 |
| C-H | N#Cc1[c]c(S(=O)(=O)NCC(=O)O)ccc1 + hydrogen atom ([H]) | 115.9 |

### N#Cc1cccc(S(=O)(=O)NCC(F)(F)F)c1

| bond | radicals formed | bond dissociation enthalpy (kcal/mol) |
| --- | --- | --- |
| C-C | [C]#N + O=S(=O)(NCC(F)(F)F)c1c[c]ccc1 | 132.3 |
| C-S | N#Cc1c[c]ccc1 + O=[S](=O)NCC(F)(F)F | 83.9 |
| N-S | N#Cc1cccc([S](=O)=O)c1 + [NH]CC(F)(F)F | 74.5 |
| C-N | N#Cc1cccc(S([NH])(=O)=O)c1 + [CH2]C(F)(F)F | 89.8 |
| C-C | [CH2]NS(=O)(=O)c1cccc(C#N)c1 + F[C](F)F | 93.3 |
| C-F | N#Cc1cccc(S(=O)(=O)NC[C](F)F)c1 + fluorine atom ([F]) | 127.4 |
| C-H | N#Cc1[c]ccc(S(=O)(=O)NCC(F)(F)F)c1 + hydrogen atom ([H]) | 115.0 |
| C-H | N#Cc1c[c]cc(S(=O)(=O)NCC(F)(F)F)c1 + hydrogen atom ([H]) | 114.0 |
| C-H | N#Cc1cc[c]c(S(=O)(=O)NCC(F)(F)F)c1 + hydrogen atom ([H]) | 114.6 |
| N-H | N#Cc1cccc(S(=O)(=O)[N]CC(F)(F)F)c1 + hydrogen atom ([H]) | 102.6 |
| C-H | N#Cc1cccc(S(=O)(=O)N[CH]C(F)(F)F)c1 + hydrogen atom ([H]) | 96.2 |
| C-H | N#Cc1[c]c(S(=O)(=O)NCC(F)(F)F)ccc1 + hydrogen atom ([H]) | 115.9 |